Computed enthalpies of isomers of C6H7FO (isolated molecules, 298.15 K, ±0.8 kJ/mol)

{"isomer": "C#CC/C=C/[C@H](O)F", "delta_h_relative_to_the_lowest_isomer_listed_kj_per_mol": 0.0}
{"isomer": "C#CC/C=C\\[C@H](O)F", "delta_h_relative_to_the_lowest_isomer_listed_kj_per_mol": 9.8}